# Enthalpies of homolysis of C1=CCNC=C1, calculated (isolated molecules, 298.15 K, from a machine-learned potential, ±0.018 eV)

bond,radicals formed,enthalpy of homolysis (eV)
C-H,[C]1=CCNC=C1 + [H],4.801
C-H,[C]1=CC=CNC1 + [H],4.853
C-H,[CH]1C=CC=CN1 + [H],2.953
N-H,C1=CC[N]C=C1 + [H],3.302
C-H,[C]1=CC=CCN1 + [H],4.683
C-H,[C]1=CNCC=C1 + [H],5.016